Calculated conformers of CC(=O)NCC(C)(C)OC(C)=O (isolated molecules, atoms numbered as in the SMILES, hydrogens last, machine-learned potential, ±0.1 kcal/mol):

conformer	shape	energy above the lowest (kcal/mol)
1	C1-C2-N4-C5 -176°; C2-N4-C5-C6 95°; N4-C5-C6-C7 -151°; C5-C6-O9-C10 -56°; C6-O9-C10-C11 -176°; hydrogen bond N4-H···O12 2.08 Å	0.00
2	C1-C2-N4-C5 175°; C2-N4-C5-C6 100°; N4-C5-C6-C7 161°; C5-C6-O9-C10 49°; C6-O9-C10-C11 175°	1.27
3	C1-C2-N4-C5 179°; C2-N4-C5-C6 -92°; N4-C5-C6-C7 -172°; C5-C6-O9-C10 65°; C6-O9-C10-C11 -171°	2.09
4	C1-C2-N4-C5 173°; C2-N4-C5-C6 102°; N4-C5-C6-C7 -63°; C5-C6-O9-C10 -65°; C6-O9-C10-C11 -178°	2.63